## Bond lengths and angles, calculated (gas phase, atoms numbered as in the SMILES, hydrogens last)

### c1nncc(CO[C@H]2CC[C@@H]3CCCC[C@@H]32)n1

bond: length (Å)
C1:N2: 1.328
N2:N3: 1.334
N3:C4: 1.327
C4:C5: 1.398
C5-C6: 1.498
C6-O7: 1.402
O7-C8: 1.428
C8-C9: 1.532
C9-C10: 1.544
C10-C11: 1.538
C11-C12: 1.526
C12-C13: 1.526
C13-C14: 1.525
C14-C15: 1.524
C15-C16: 1.529
C5:N17: 1.324
N17:C1: 1.337
C16-C8: 1.528
C16-C11: 1.535

angle: value (degrees)
N2-C1-N17: 127.2
C1-N2-N3: 117.8
N2-N3-C4: 118.5
N3-C4-C5: 121.7
C4-C5-C6: 122.9
C4-C5-N17: 120.1
C6-C5-N17: 117.0
C5-C6-O7: 109.2
C6-O7-C8: 113.1
O7-C8-C9: 107.0
O7-C8-C16: 111.8
C9-C8-C16: 104.5
C8-C9-C10: 106.3
C9-C10-C11: 105.6

### c1nncc(CS[C@H]2NCS[C@H]3CCCC[C@@H]32)n1

bond: length (Å)
C1:N2: 1.324
N2:N3: 1.339
N3:C4: 1.321
C4:C5: 1.404
C5-C6: 1.492
C6-S7: 1.812
S7-C8: 1.829
C8-N9: 1.450
N9-C10: 1.437
C10-S11: 1.834
S11-C12: 1.824
C12-C13: 1.527
C13-C14: 1.524
C14-C15: 1.523
C15-C16: 1.523
C16-C17: 1.531
C5:N18: 1.325
N18:C1: 1.342
C17-C8: 1.541
C17-C12: 1.528

angle: value (degrees)
N2-C1-N18: 127.5
C1-N2-N3: 117.7
N2-N3-C4: 118.1
N3-C4-C5: 122.5
C4-C5-C6: 121.8
C4-C5-N18: 119.4
C6-C5-N18: 118.8
C5-C6-S7: 110.4
C6-S7-C8: 98.3
S7-C8-N9: 109.8
S7-C8-C17: 106.7
N9-C8-C17: 116.6
C8-N9-C10: 113.3
N9-C10-S11: 113.3